## Bond dissociation enthalpies, calculated (gas phase, 298.15 K, some bonds left out, machine-learned potential, ±0.5 kcal/mol)

### CC(O)COP(=O)(O)O

bond  radicals formed             bond dissociation enthalpy (kcal/mol)
C-C   [CH3] + O=P(O)(O)OC[CH]O    85.8
C-O   C[CH]COP(=O)(O)O + [OH]     100.7
C-C   C[CH]O + [CH2]OP(=O)(O)O    92.2
C-O   [CH2]C(C)O + [O]P(=O)(O)O   98.6
O-P   CC(O)C[O] + O=[P](O)O       116.2
O-P   CC(O)CO[P](=O)O + [OH]      126.1
C-H   [CH2]C(O)COP(=O)(O)O + [H]  102.9
C-H   C[C](O)COP(=O)(O)O + [H]    94.0
O-H   CC([O])COP(=O)(O)O + [H]    109.5
C-H   CC(O)[CH]OP(=O)(O)O + [H]   100.0
O-H   CC(O)COP([O])(=O)O + [H]    117.7

### NCC(O)CS

bond  radicals formed      bond dissociation enthalpy (kcal/mol)
C-N   [NH2] + [CH2]C(O)CS  87.4
C-C   [CH2]N + O[CH]CS     79.7
C-O   NC[CH]CS + [OH]      96.7
C-C   NC[CH]O + [CH2]S     79.7
C-S   [CH2]C(O)CN + [SH]   75.6
N-H   [NH]CC(O)CS + [H]    100.2
C-H   N[CH]C(O)CS + [H]    93.2
C-H   NC[C](O)CS + [H]     90.5
O-H   NCC([O])CS + [H]     107.8
C-H   NCC(O)[CH]S + [H]    93.2
S-H   NCC(O)C[S] + [H]     85.9

### CC(C)(C)C1CC(S)C1

bond  radicals formed              bond dissociation enthalpy (kcal/mol)
C-C   [CH3] + C[C](C)C1CC(S)C1     86.7
C-C   C[C](C)C + SC1C[CH]C1        88.0
C-S   CC(C)(C)C1C[CH]C1 + [SH]     76.7
C-H   [CH2]C(C)(C)C1CC(S)C1 + [H]  102.4
C-H   CC(C)(C)[C]1CC(S)C1 + [H]    98.5
C-H   CC(C)(C)C1[CH]C(S)C1 + [H]   99.4
C-H   CC(C)(C)C1C[C](S)C1 + [H]    94.6

### C=CCCC(C)C1CC1

bond  radicals formed            bond dissociation enthalpy (kcal/mol)
C-C   [CH]=C + [CH2]CC(C)C1CC1   100.1
C-C   [CH2]C=C + [CH2]C(C)C1CC1  74.7
C-C   [CH2]CC=C + C[CH]C1CC1     86.5
C-C   C=CCC[CH]C1CC1 + [CH3]     86.9
C-C   C=CCC[CH]C + [CH]1CC1      97.2
C-H   [CH]=CCCC(C)C1CC1 + [H]    110.9
C-H   C=[C]CCC(C)C1CC1 + [H]     107.4
C-H   C=C[CH]CC(C)C1CC1 + [H]    85.8
C-H   C=CC[CH]C(C)C1CC1 + [H]    99.4
C-H   C=CCC[C](C)C1CC1 + [H]     95.7
C-H   [CH2]C(CCC=C)C1CC1 + [H]   101.7
C-H   C=CCCC(C)[C]1CC1 + [H]     106.2
C-H   C=CCCC(C)C1[CH]C1 + [H]    108.6